**Effects of one substituent (computed, gas phase, 298.15 K, ±0.6 kcal/mol)**

Bond dissociation enthalpy

substituent: molecule, product, bond dissociation enthalpy (kcal/mol)
cyclopropyl: O=C(NC(C1CC1)C1CC1)c1ccccc1, O=C(NC(C1CC1)C1CC1)c1[c]cccc1 + [H], 110.5
methoxy: COC(NC(=O)c1ccccc1)C1CC1, COC(NC(=O)c1[c]cccc1)C1CC1 + [H], 110.7
bromo: O=C(NC(Br)C1CC1)c1ccccc1, O=C(NC(Br)C1CC1)c1[c]cccc1 + [H], 111.0
methoxycarbonyl: COC(=O)C(NC(=O)c1ccccc1)C1CC1, COC(=O)C(NC(=O)c1[c]cccc1)C1CC1 + [H], 111.1
carbamoyl: NC(=O)C(NC(=O)c1ccccc1)C1CC1, NC(=O)C(NC(=O)c1[c]cccc1)C1CC1 + [H], 111.2

formyl: CC(=O)OC(CC=O)C(C)(C)C, CC(=O)O[CH]C(C)(C)C + [CH2]C=O, 81.0
acetyl: CC(=O)CC(OC(C)=O)C(C)(C)C, [CH2]C(C)=O + CC(=O)O[CH]C(C)(C)C, 83.1
acetamido: CC(=O)NCC(OC(C)=O)C(C)(C)C, [CH2]NC(C)=O + CC(=O)O[CH]C(C)(C)C, 83.4
cyclobutyl: CC(=O)OC(CC1CCC1)C(C)(C)C, CC(=O)O[CH]C(C)(C)C + [CH2]C1CCC1, 88.2
H: CC(=O)OC(C)C(C)(C)C, CC(=O)O[CH]C(C)(C)C + [CH3], 89.1

Proton affinity

substituent: molecule, product, proton affinity (kcal/mol)
trifluoromethyl: Nc1ccc2ccc(C(F)(F)F)cc2n1, Nc1ccc2ccc(C(F)(F)F)cc2[nH+]1, 225.6
bromo: Nc1ccc2ccc(Br)cc2n1, Nc1ccc2ccc(Br)cc2[nH+]1, 228.7
phenyl: Nc1ccc2ccc(-c3ccccc3)cc2n1, Nc1ccc2ccc(-c3ccccc3)cc2[nH+]1, 234.2
acetamido: CC(=O)Nc1ccc2ccc(N)nc2c1, CC(=O)Nc1ccc2ccc(N)[nH+]c2c1, 237.1
amino: Nc1ccc2ccc(N)nc2c1, Nc1ccc2ccc(N)[nH+]c2c1, 237.9